Computed tautomeric equilibria (isolated molecules, 298.15 K, ±0.02 eV)

tautomer A	tautomer B	ΔH (A to B) (eV)	ΔG (A to B) (eV)
CC(=O)C=CCCC#N	CC(=O)CC=CCC#N	0.104	0.075
C=C(O)C=CCCC#N	CC(=O)CC=CCC#N	-0.338	-0.389
C=C(O)CC=CCC#N	CC(=O)CC=CCC#N	-0.486	-0.523
CC(O)=CC=CCC#N	CC(=O)CC=CCC#N	-0.202	-0.238
CC(O)=Nc1cn[nH]c1	CC(=O)Nc1cn[nH]c1	-0.499	-0.529
C=C(O)Nc1cn[nH]c1	CC(=O)Nc1cn[nH]c1	-1.134	-1.150
CC(=O)N=c1cc(C#N)cc(N)[nH]1	CC(=O)Nc1cc(C#N)cc(N)n1	-0.503	-0.522
CC(=O)Nc1cc(C#N)cc(=N)[nH]1	CC(=O)Nc1cc(C#N)cc(N)n1	-0.736	-0.740
CC(O)=Nc1cc(C#N)cc(N)n1	CC(=O)Nc1cc(C#N)cc(N)n1	-0.302	-0.340
CC(O)=Nc1cc(C#N)cc(=N)[nH]1	CC(=O)Nc1cc(C#N)cc(N)n1	-1.157	-1.182
C=CC1COC(=C(O)OC)C(C#N)C1	C=CC1COC(C(=O)OC)C(C#N)C1	-1.156	-1.156
CC(=O)OCC=CC(O)C=N	CC(=O)OCC=CC(=O)CN	-0.407	-0.456
CC(=O)OCC=CC(O)=CN	CC(=O)OCC=CC(=O)CN	-0.176	-0.214
C=C(O)OCC=CC(=O)CN	CC(=O)OCC=CC(=O)CN	-1.136	-1.181
C=C(O)OCC=CC(O)=CN	CC(=O)OCC=CC(=O)CN	-1.310	-1.367
CN(Cc1ccccc1)C(O)C=N	CN(Cc1ccccc1)C(=O)CN	-0.899	-0.972
CN(Cc1ccccc1)C(O)=CN	CN(Cc1ccccc1)C(=O)CN	-0.993	-1.035
CC1C=C(O)N(F)CC1	CC1CCN(F)C(=O)C1	-0.641	-0.636
OC(=Nc1ccco1)NC1CC1	O=C(Nc1ccco1)NC1CC1	-0.425	-0.435
O=C(N=C1CC=CO1)NC1CC1	O=C(Nc1ccco1)NC1CC1	-0.250	-0.251
OC(=NC1CC1)N=C1CC=CO1	O=C(Nc1ccco1)NC1CC1	-0.891	-0.898
OC(=NC1CC1)Nc1ccco1	O=C(Nc1ccco1)NC1CC1	-0.708	-0.708
OCC=CC(O)=C1CO1	O=C(C=CCO)C1CO1	-0.820	-0.809
COC(O)=CC([SiH3])(OC)OC	COC(=O)CC([SiH3])(OC)OC	-0.911	-0.904
O=C1COC(C(=O)O)=N1	O=C(O)c1nc(O)co1	0.131	0.134